# Electron affinities of radicals (computed, isolated molecules, 298.15 K, from a machine-learned potential, ±0.5 kcal/mol)

radical: anion, electron affinity (kcal/mol)
[NH]CC=COCc1ccco1: [NH-]CC=COCc1ccco1, 21.1
[NH]c1ccc(C=C(C2CCC2)C2CC2)cc1: [NH-]c1ccc(C=C(C2CCC2)C2CC2)cc1, 40.8
[CH2]C(=O)OOCc1ccc(C)cc1: [CH2-]C(=O)OOCc1ccc(C)cc1, 49.2
Fc1csc([S])n1: Fc1csc([S-])n1, 67.7